Enthalpies of isomers of C8H10ClNO, calculated (gas phase, 298.15 K, machine-learned potential, ±2 kJ/mol)

isomer: relative enthalpy (kJ/mol)
OCCNc1cccc(Cl)c1: 51
CC(C)c1cnc(O)c(Cl)c1: 0
NCc1cccc(OCCl)c1: 73
N[C@H](O)Cc1ccc(Cl)cc1: 11
OCc1cccc(NCCl)c1: 45